# Conformers of CS[C@H](C=O)/C=C\C(C)(C)C, computed (isolated molecules, atoms numbered as in the SMILES, hydrogens last, machine-learned potential, ±0.1 kcal/mol)

| conformer | shape | ΔE (kcal/mol) |
| --- | --- | --- |
| 1 | C1-S2-C3-C4 72°; S2-C3-C4-O5 -104°; S2-C3-C6-C7 -79°; C6-C7-C8-C9 -20° | 0.00 |
| 2 | C1-S2-C3-C4 -68°; S2-C3-C4-O5 102°; S2-C3-C6-C7 -112°; C6-C7-C8-C9 -65° | 0.08 |
| 3 | C1-S2-C3-C4 71°; S2-C3-C4-O5 -102°; S2-C3-C6-C7 -101°; C6-C7-C8-C9 175° | 0.70 |
| 4 | C1-S2-C3-C4 -68°; S2-C3-C4-O5 105°; S2-C3-C6-C7 -145°; C6-C7-C8-C9 2° | 0.90 |